## Calculated isomers (isolated molecules, 298.15 K, from a machine-learned potential, ±1 kJ/mol)

### C8H7NO

isomer: ΔH relative to the lowest isomer listed (kJ/mol)
C#C/C=C/O[C@@H](C#N)C=C: 0
C#C/C=C\O[C@@H](C#N)C=C: 4

### C17H29NO3S

O=C(N[C@@H]1CCOCS1)[C@@]1(CCO)CCC[C@H]2CCC[C@@H]2C1: 0
O=C(N[C@@H]1CCOCS1)[C@@]1(CCO)CCC[C@H]2CCC[C@H]2C1: 4
O=C(N[C@@H]1CCOCS1)[C@@]1(CCO)CCC[C@@H]2CCC[C@@H]2C1: 5
O=C(N[C@@H]1CCOCS1)[C@@]1(CCO)CCC[C@@H]2CCC[C@H]2C1: 8

### C12H12FN

C=CC/C=C/C=N/c1ccc(F)cc1: 0
C=CC/C=C\C=N\c1ccc(F)cc1: 7
C=CC/C=C/C=N\c1ccc(F)cc1: 11
C=CC/C=C\C=N/c1ccc(F)cc1: 20

### C9H8ClFO

Fc1ccc([C@@H]2O[C@H]2CCl)cc1: 0
Fc1ccc([C@@H]2O[C@@H]2CCl)cc1: 2

### C12H11F

F/C=C/C=C/C=C/c1ccccc1: 0
F/C=C/C=C\C=C\c1ccccc1: 5
F/C=C/C=C/C=C\c1ccccc1: 10
F/C=C/C=C\C=C/c1ccccc1: 16

### C3H3ClF3N

N=C(Cl)CC(F)(F)F: 0
FC(F)(F)[N@@]1C[C@@H]1Cl: 98
FC(F)(F)[C@@H]1C[N@@]1Cl: 194